Calculated conformers of CC(=O)N(C#C[C@@H]1CCCCc2ccncc2C1)C1CCCC1 (gas phase, atoms numbered as in the SMILES, hydrogens last, from a machine-learned potential, ±0.004 eV):

conformer,shape,relative energy (eV)
1,C1-C2-N4-C5 0°; C2-N4-C19-C20 -125°,0.000
2,C1-C2-N4-C5 0°; C2-N4-C19-C20 -120°,0.002
3,C1-C2-N4-C5 0°; C2-N4-C19-C20 121°,0.032
4,C1-C2-N4-C5 1°; C2-N4-C19-C20 56°,0.059
5,C1-C2-N4-C5 1°; C2-N4-C19-C20 56°,0.061